**Calculated geometry of CCc1cnccc1C(F)(F)F, C8H8F3N (isolated molecules, Å, at the energy minimum)**

Rotational constants (GHz): 1.227, 0.900, 0.598

20
CCc1cnccc1C(F)(F)F C8H8F3N
C -2.41 -0.56 0.29
C -1.53 0.32 -0.58
C -0.17 0.53 0.03
C -0.01 1.50 1.02
N 1.11 1.77 1.67
C 2.18 1.04 1.35
C 2.17 0.05 0.38
C 0.98 -0.21 -0.28
C 0.95 -1.27 -1.36
F 2.10 -1.93 -1.44
F 0.70 -0.74 -2.56
F -0.01 -2.18 -1.13
H -1.97 -1.55 0.42
H -2.54 -0.12 1.28
H -3.40 -0.68 -0.15
H -1.44 -0.11 -1.58
H -1.99 1.30 -0.70
H -0.87 2.11 1.29
H 3.10 1.26 1.89
H 3.06 -0.51 0.15